**Bond strengths, calculated (isolated molecules, 298.15 K, machine-learned potential, ±0.03 eV)**

**CC(C)(C)C1CCCC(C(C)(C)C)N1**

bond: radicals formed | bond dissociation enthalpy (eV)
C-C: methyl radical, [CH3] + C[C](C)C1CCCC(C(C)(C)C)N1 | 3.723
C-C: tert-butyl radical, C[C](C)C + CC(C)(C)C1CCC[CH]N1 | 3.411
C-H: [CH2]C(C)(C)C1CCCC(C(C)(C)C)N1 + hydrogen atom, [H] | 4.410
C-H: CC(C)(C)[C]1CCCC(C(C)(C)C)N1 + hydrogen atom, [H] | 3.954
C-H: CC(C)(C)C1[CH]CCC(C(C)(C)C)N1 + hydrogen atom, [H] | 4.328
C-H: CC(C)(C)C1C[CH]CC(C(C)(C)C)N1 + hydrogen atom, [H] | 4.290
N-H: CC(C)(C)C1CCCC(C(C)(C)C)[N]1 + hydrogen atom, [H] | 4.003

**O=C=Cc1ccncc1**

C-C: [CH]=C=O + [c]1ccncc1 | 4.697
C-H: O=C=[C]c1ccncc1 + hydrogen atom, [H] | 4.329
C-H: O=C=Cc1[c]cncc1 + hydrogen atom, [H] | 4.910
C-H: O=C=Cc1c[c]ncc1 + hydrogen atom, [H] | 4.652

**C=CC(OCC=CC1CO1)Oc1ccccc1**

C-C: vinyl radical, [CH]=C + [CH](OCC=CC1CO1)Oc1ccccc1 | 4.257
C-O: C=C[CH]Oc1ccccc1 + [O]CC=CC1CO1 | 3.207
C-O: C=CC([O])Oc1ccccc1 + [CH2]C=CC1CO1 | 3.030
C-C: [CH2]OC(C=C)Oc1ccccc1 + [CH]=CC1CO1 | 4.288
C-C: [CH]=CCOC(C=C)Oc1ccccc1 + [CH]1CO1 | 4.674
C-O: C=C[CH]OCC=CC1CO1 + phenoxy radical, [O]c1ccccc1 | 2.341
C-O: C=CC([O])OCC=CC1CO1 + phenyl radical, [c]1ccccc1 | 4.372
C-H: [CH]=CC(OCC=CC1CO1)Oc1ccccc1 + hydrogen atom, [H] | 4.824
C-H: C=[C]C(OCC=CC1CO1)Oc1ccccc1 + hydrogen atom, [H] | 4.778
C-H: C=C[C](OCC=CC1CO1)Oc1ccccc1 + hydrogen atom, [H] | 3.593
C-H: C=CC(O[CH]C=CC1CO1)Oc1ccccc1 + hydrogen atom, [H] | 3.471
C-H: C=CC(OC[C]=CC1CO1)Oc1ccccc1 + hydrogen atom, [H] | 4.702
C-H: C=CC(OCC=[C]C1CO1)Oc1ccccc1 + hydrogen atom, [H] | 4.653
C-H: C=CC(OCC=C[C]1CO1)Oc1ccccc1 + hydrogen atom, [H] | 4.040
C-H: C=CC(OCC=CC1[CH]O1)Oc1ccccc1 + hydrogen atom, [H] | 4.471
C-H: C=CC(OCC=CC1CO1)Oc1[c]cccc1 + hydrogen atom, [H] | 4.983
C-H: C=CC(OCC=CC1CO1)Oc1c[c]ccc1 + hydrogen atom, [H] | 4.817
C-H: C=CC(OCC=CC1CO1)Oc1cc[c]cc1 + hydrogen atom, [H] | 4.915